Enthalpies of isomers, computed (gas phase, 298.15 K):

C8H12O2S (±0.9 kJ/mol):

isomer	enthalpy above the lowest of these (kJ/mol)
CC(=O)[C@@H]1C[C@H](C=O)CCS1	3.6
CC(=O)[C@@H]1C[C@@H](C=O)CCS1	0.0

C6H10OS (±0.8 kJ/mol):

isomer	enthalpy above the lowest of these (kJ/mol)
C1C[C@@H]2COC[C@H]2S1	41.3
C1C[C@@H]2COC[C@@H]2S1	0.0

C13H16ClNOSi (±3 kJ/mol):

isomer	enthalpy above the lowest of these (kJ/mol)
C[Si](C)(CCl)c1cc(NO)c2ccccc2c1	157.3
C[Si](C)(C)c1cc(CO)c2nc(Cl)ccc2c1	0.0

C7H11F3N2O5 (±1.1 kJ/mol):

isomer	enthalpy above the lowest of these (kJ/mol)
NC[C@@H](O)[C@@H]1C[C@](O)([N+](=O)[O-])[C@@H]1OC(F)(F)F	13.3
NC[C@@H](O)[C@@H]1C[C@@](O)([N+](=O)[O-])[C@@H]1OC(F)(F)F	8.5
NC[C@@H](O)[C@@H]1C[C@](O)([N+](=O)[O-])[C@H]1OC(F)(F)F	1.9
NC[C@@H](O)[C@@H]1C[C@@](O)([N+](=O)[O-])[C@H]1OC(F)(F)F	0.0

C10H12O2 (±2 kJ/mol):

isomer	enthalpy above the lowest of these (kJ/mol)
C#CC[C@@H](O)/C=C/C(=O)CC=C	305.9
C=C(C)[C@@H](O)/C=C/C(=O)C#CC	288.6
C#CC[C@@H](O)/C=C/C(=O)C(=C)C	288.2
O=CC[C@@H](O)Cc1ccccc1	30.3
C[C@@H](O)C(=O)Cc1ccccc1	11.3
CCC(=O)[C@@H](O)c1ccccc1	10.1
CC(=O)[C@@H](O)Cc1ccccc1	6.9
CC(=O)[C@@H](O)c1ccc(C)cc1	0.0

C7H13NO2 (±0.8 kJ/mol):

isomer	enthalpy above the lowest of these (kJ/mol)
CC(C)(C)/C=C\C[N+](=O)[O-]	19.3
CC(C)(C)/C=C/C[N+](=O)[O-]	0.0